**Calculated conformers (gas phase, atoms numbered as in the SMILES, hydrogens last, machine-learned potential, ±0.1 kcal/mol)**

COC(=O)c1cc(C(C)C)no1

conformer	shape	energy above the lowest (kcal/mol)
1	C1-O2-C3-O4 0°; O2-C3-C5-C6 -180°; C6-C7-C8-C9 -61°	0.00
2	C1-O2-C3-O4 0°; O2-C3-C5-C6 -1°; C6-C7-C8-C9 -62°	0.51
3	C1-O2-C3-O4 0°; O2-C3-C5-C6 1°; C6-C7-C8-C9 -57°	0.91
4	C1-O2-C3-O4 0°; O2-C3-C5-C6 180°; C6-C7-C8-C9 118°	1.01
5	C1-O2-C3-O4 0°; O2-C3-C5-C6 0°; C6-C7-C8-C9 118°	1.49

O=C(CN1[C@H](Cl)CN[C@@H]1OC(F)(F)F)c1cnnnc1

conformer	shape	energy above the lowest (kcal/mol)
1	O1-C2-C3-N4 1°; C2-C3-N4-C5 -64°; N8-C9-O10-C11 117°; C9-O10-C11-F12 62°; O1-C2-C15-C16 2°	0.00
2	O1-C2-C3-N4 3°; C2-C3-N4-C5 -155°; N8-C9-O10-C11 125°; C9-O10-C11-F12 62°; O1-C2-C15-C16 176°	0.32
3	O1-C2-C3-N4 -134°; C2-C3-N4-C5 -161°; N8-C9-O10-C11 95°; C9-O10-C11-F12 63°; O1-C2-C15-C16 18°	1.98
4	O1-C2-C3-N4 -132°; C2-C3-N4-C5 73°; N8-C9-O10-C11 93°; C9-O10-C11-F12 -173°; O1-C2-C15-C16 -169°	2.29
5	O1-C2-C3-N4 2°; C2-C3-N4-C5 -72°; N8-C9-O10-C11 115°; C9-O10-C11-F12 63°; O1-C2-C15-C16 -3°	2.35

O=C(CN1[C@H](OC(F)(F)F)NC[C@H]1Cl)c1cnnnc1

conformer	shape	energy above the lowest (kcal/mol)
1	O1-C2-C3-N4 130°; C2-C3-N4-C5 158°; N4-C5-O6-C7 150°; C5-O6-C7-F8 -67°; O1-C2-C15-C16 166°	0.00
2	O1-C2-C3-N4 3°; C2-C3-N4-C5 161°; N4-C5-O6-C7 148°; C5-O6-C7-F8 174°; O1-C2-C15-C16 6°	0.20
3	O1-C2-C3-N4 -128°; C2-C3-N4-C5 69°; N4-C5-O6-C7 154°; C5-O6-C7-F8 57°; O1-C2-C15-C16 16°	0.71
4	O1-C2-C3-N4 2°; C2-C3-N4-C5 155°; N4-C5-O6-C7 152°; C5-O6-C7-F8 174°; O1-C2-C15-C16 -178°	0.89
5	O1-C2-C3-N4 7°; C2-C3-N4-C5 -61°; N4-C5-O6-C7 142°; C5-O6-C7-F8 176°; O1-C2-C15-C16 173°	1.13

O=C(COC(F)(F)F)O/N=C/O

conformer	shape	energy above the lowest (kcal/mol)
1	O1-C2-C3-O4 -168°; C2-C3-O4-C5 91°; C3-O4-C5-F6 67°; O1-C2-O9-N10 2°; C2-O9-N10-C11 -177°	0.00
2	O1-C2-C3-O4 5°; C2-C3-O4-C5 94°; C3-O4-C5-F6 67°; O1-C2-O9-N10 2°; C2-O9-N10-C11 -179°	0.25
3	O1-C2-C3-O4 -173°; C2-C3-O4-C5 -174°; C3-O4-C5-F6 -178°; O1-C2-O9-N10 1°; C2-O9-N10-C11 -177°	0.33
4	O1-C2-C3-O4 1°; C2-C3-O4-C5 -98°; C3-O4-C5-F6 52°; O1-C2-O9-N10 -180°; C2-O9-N10-C11 -176°	0.44
5	O1-C2-C3-O4 -1°; C2-C3-O4-C5 -179°; C3-O4-C5-F6 -180°; O1-C2-O9-N10 0°; C2-O9-N10-C11 -179°	0.44

O=C(COC(F)(F)F)O/N=C\O

conformer	shape	energy above the lowest (kcal/mol)
1	O1-C2-C3-O4 1°; C2-C3-O4-C5 -97°; C3-O4-C5-F6 53°; O1-C2-O9-N10 -180°; C2-O9-N10-C11 -177°	0.00
2	O1-C2-C3-O4 -169°; C2-C3-O4-C5 92°; C3-O4-C5-F6 -174°; O1-C2-O9-N10 0°; C2-O9-N10-C11 173°	0.95
3	O1-C2-C3-O4 180°; C2-C3-O4-C5 -180°; C3-O4-C5-F6 -180°; O1-C2-O9-N10 0°; C2-O9-N10-C11 180°	1.00
4	O1-C2-C3-O4 -5°; C2-C3-O4-C5 -95°; C3-O4-C5-F6 -67°; O1-C2-O9-N10 -2°; C2-O9-N10-C11 179°	2.01

CN(C)[C@H]1CC[C@H]1Oc1ccccc1

conformer	shape	energy above the lowest (kcal/mol)
1	C1-N2-C4-C5 66°; C6-C7-O8-C9 -79°; C7-O8-C9-C10 -179°	0.00
2	C1-N2-C4-C5 -168°; C6-C7-O8-C9 -165°; C7-O8-C9-C10 -15°	0.38
3	C1-N2-C4-C5 66°; C6-C7-O8-C9 -73°; C7-O8-C9-C10 -2°	1.06
4	C1-N2-C4-C5 -46°; C6-C7-O8-C9 -176°; C7-O8-C9-C10 -9°	1.43
5	C1-N2-C4-C5 -52°; C6-C7-O8-C9 -167°; C7-O8-C9-C10 171°	1.47